Enthalpies of isomers, calculated (gas phase, 298.15 K):

**C9H11N3O3 (±3 kJ/mol)**

{"isomer": "N=C(CN)OCc1ccc([N+](=O)[O-])cc1", "delta_h_relative_to_the_lowest_isomer_listed_kj_per_mol": 365}
{"isomer": "N=C(C[N+](=O)[O-])OCc1ccc(N)cc1", "delta_h_relative_to_the_lowest_isomer_listed_kj_per_mol": 359}
{"isomer": "CNC(=O)[C@@H](N)c1ccc([N+](=O)[O-])cc1", "delta_h_relative_to_the_lowest_isomer_listed_kj_per_mol": 291}
{"isomer": "N[C@@H](C(=O)NC[N+](=O)[O-])c1ccccc1", "delta_h_relative_to_the_lowest_isomer_listed_kj_per_mol": 286}
{"isomer": "N[C@@H](C(=O)NCc1ccccc1)[N+](=O)[O-]", "delta_h_relative_to_the_lowest_isomer_listed_kj_per_mol": 286}
{"isomer": "CC(=O)NNC(=O)NOc1ccccc1", "delta_h_relative_to_the_lowest_isomer_listed_kj_per_mol": 231}
{"isomer": "CC(=O)ONC(=O)Nc1ccc(N)cc1", "delta_h_relative_to_the_lowest_isomer_listed_kj_per_mol": 118}
{"isomer": "N[C@@H](C(=O)NCC(=O)O)c1ccncc1", "delta_h_relative_to_the_lowest_isomer_listed_kj_per_mol": 0}

**C13H16BrN3O (±1.2 kJ/mol)**

{"isomer": "C=Cc1cc2c(cc1Br)N[C@@H](/C=N/O)[C@H](NC)C2", "delta_h_relative_to_the_lowest_isomer_listed_kj_per_mol": 4}
{"isomer": "C=Cc1cc2c(cc1Br)N[C@@H](/C=N\\O)[C@H](NC)C2", "delta_h_relative_to_the_lowest_isomer_listed_kj_per_mol": 1}
{"isomer": "C=Cc1cc2c(cc1Br)N[C@@H](/C=N\\O)[C@@H](NC)C2", "delta_h_relative_to_the_lowest_isomer_listed_kj_per_mol": 0}
{"isomer": "C=Cc1cc2c(cc1Br)N[C@@H](/C=N/O)[C@@H](NC)C2", "delta_h_relative_to_the_lowest_isomer_listed_kj_per_mol": 0}

**C11H20O2Si (±1 kJ/mol)**

{"isomer": "C=C[C@H](C[C@H](C=C)C(=O)O)[Si](C)(C)C", "delta_h_relative_to_the_lowest_isomer_listed_kj_per_mol": 1}
{"isomer": "C=C[C@@H](C[C@H](C=C)[Si](C)(C)C)C(=O)O", "delta_h_relative_to_the_lowest_isomer_listed_kj_per_mol": 0}

**C4H11OP (±1.2 kJ/mol)**

{"isomer": "COCC[P@@H]C", "delta_h_relative_to_the_lowest_isomer_listed_kj_per_mol": 228}
{"isomer": "COCP(C)C", "delta_h_relative_to_the_lowest_isomer_listed_kj_per_mol": 212}
{"isomer": "CC[P@@H]CCO", "delta_h_relative_to_the_lowest_isomer_listed_kj_per_mol": 195}
{"isomer": "C[P@@H]CCCO", "delta_h_relative_to_the_lowest_isomer_listed_kj_per_mol": 189}
{"isomer": "CP(C)CCO", "delta_h_relative_to_the_lowest_isomer_listed_kj_per_mol": 163}
{"isomer": "C[C@@H](O)P(C)C", "delta_h_relative_to_the_lowest_isomer_listed_kj_per_mol": 161}
{"isomer": "CCP(C)(C)=O", "delta_h_relative_to_the_lowest_isomer_listed_kj_per_mol": 0}

**C10H13NS (±0.9 kJ/mol)**

{"isomer": "NC/C=C\\[C@@H]1C[C@@H]1c1cccs1", "delta_h_relative_to_the_lowest_isomer_listed_kj_per_mol": 6}
{"isomer": "NC/C=C\\[C@@H]1C[C@H]1c1cccs1", "delta_h_relative_to_the_lowest_isomer_listed_kj_per_mol": 6}
{"isomer": "NC/C=C/[C@@H]1C[C@H]1c1cccs1", "delta_h_relative_to_the_lowest_isomer_listed_kj_per_mol": 2}
{"isomer": "NC/C=C/[C@@H]1C[C@@H]1c1cccs1", "delta_h_relative_to_the_lowest_isomer_listed_kj_per_mol": 0}

**C8H12N2O3 (±1 kJ/mol)**

{"isomer": "C=C[C@@H](N/C=C/CC(C)=O)[N+](=O)[O-]", "delta_h_relative_to_the_lowest_isomer_listed_kj_per_mol": 10}
{"isomer": "C=C[C@@H](N/C=C\\CC(C)=O)[N+](=O)[O-]", "delta_h_relative_to_the_lowest_isomer_listed_kj_per_mol": 0}

**C12H21NO2S (±3 kJ/mol)**

{"isomer": "C[C@@H]1CO[C@@]2(CO[C@H]3NCCCCS3)C[C@@H]12", "delta_h_relative_to_the_lowest_isomer_listed_kj_per_mol": 160}
{"isomer": "OCC[C@@H]1CC[C@@H]2C[C@H](S)N[C@]23OCC[C@H]13", "delta_h_relative_to_the_lowest_isomer_listed_kj_per_mol": 0}

**C8H18NP (±0.8 kJ/mol)**

{"isomer": "CP(C)[C@@H]1CC[C@@H](CN)C1", "delta_h_relative_to_the_lowest_isomer_listed_kj_per_mol": 0}
{"isomer": "CP(C)[C@@H]1CC[C@H](CN)C1", "delta_h_relative_to_the_lowest_isomer_listed_kj_per_mol": 0}